## Isomers of C6H9ClO3, calculated (isolated molecules, 298.15 K, ±1.9 kJ/mol)

isomer,enthalpy above the lowest of these (kJ/mol)
CC(=O)C[C@H](Cl)OC(C)=O,0.0
O=C1OC[C@H](CCl)[C@H]1CO,19.7
CO[C@H]1C(=O)OC[C@@H]1CCl,73.3
C=C[C@H](CO)OC(=O)CCl,104.2